Isomers of C5H3ClN2O2, calculated (isolated molecules, 298.15 K, ±0.5 kcal/mol):

isomer: ΔH relative to the lowest isomer listed (kcal/mol)
- O=[N+]([O-])c1cccnc1Cl: 79.7
- O=[N+]([O-])c1ncccc1Cl: 80.3
- O=C(O)c1cnc(Cl)nc1: 0.0